## Reaction energies (computed, gas phase, 298.15 K, ±0.03 eV)

reaction,ΔH (eV),Gibbs energy of reaction (eV),log10 K
C=CC=C=CCc1ccc([N+](=O)[O-])cc1 + C=CC=C ⇌ C=CC=C1CC=CCC1Cc1ccc([N+](=O)[O-])cc1,-2.260,-1.583,26.8
C=CC=C=CCc1ccc([N+](=O)[O-])cc1 + ClCl ⇌ C=CC=C=CC(Cl)c1ccc([N+](=O)[O-])cc1 + Cl,-1.187,-1.161,19.6
C=CC=C=CCc1ccc([N+](=O)[O-])cc1 + 3 [H][H] ⇌ C=CC=C=CCc1ccc(N)cc1 + 2 O,-4.692,-4.557,77.0
C=CC=C=CCc1ccc([N+](=O)[O-])cc1 + ClCl ⇌ C=CC=C=CCc1ccc([N+](=O)[O-])c(Cl)c1 + Cl,-0.944,-0.912,15.4
C=CC=C=CCc1ccc([N+](=O)[O-])cc1 + C=CC=C ⇌ C=CC1CC=CCC1=CCc1ccc([N+](=O)[O-])cc1,-2.037,-1.366,23.1
C=CC=C=CCc1ccc([N+](=O)[O-])cc1 + C=C ⇌ O=[N+]([O-])c1ccc(CC=C2C=CCCC2)cc1,-2.421,-1.785,30.2
C=CC=C=CCc1ccc([N+](=O)[O-])cc1 + BrBr ⇌ C=CC(Br)C(Br)=CCc1ccc([N+](=O)[O-])cc1,-1.513,-0.974,16.5
C=CC=C=CCc1ccc([N+](=O)[O-])cc1 + [H][H] ⇌ C=CC=CCCc1ccc([N+](=O)[O-])cc1,-1.755,-1.360,23.0
C=CCC=C=CCCOC + C=CC=C ⇌ C=CCC=C1CC=CCC1CCOC,-2.231,-1.555,26.3
C=CCC=C=CCCOC + [H][H] ⇌ C=CCCC=CCCOC,-1.715,-1.327,22.4
C=CCC=C=CCCOC + BrBr ⇌ COCCC=C=CCC(Br)CBr,-1.303,-0.762,12.9
C=CCC=C=CCCOC + O ⇌ C=CCC=CC(O)CCOC,-0.983,-0.458,7.7
C=CCC=C=CCCOC + ClCl ⇌ C=CC(Cl)C=C=CCCOC + Cl,-1.289,-1.262,21.3
C=CCC=C=CCCOC + BrBr ⇌ C=CCC=C(Br)C(Br)CCOC,-1.760,-1.228,20.8
C=CCC=C=CCCOC + Br ⇌ C=CCCC(Br)=CCCOC,-1.263,-0.771,13.0
C=CCC=C=CCCOC + Cl ⇌ COCCC=C=CCC(C)Cl,-0.771,-0.293,4.9
C=CCC=C=CCc1ccncc1 + BrBr ⇌ BrCC(Br)CC=C=CCc1ccncc1,-1.352,-0.807,13.6
C=CCC=C=CCc1ccncc1 + O ⇌ C=CCC=C(O)CCc1ccncc1,-1.195,-0.673,11.4
C=CCC=C=CCc1ccncc1 + O[N+](=O)[O-] ⇌ C=CCC=C=CCc1ccncc1[N+](=O)[O-] + O,-1.207,-1.121,18.9
C=CCC=C=CCc1ccncc1 + ClCl ⇌ C=CCC=C=CCc1ccncc1Cl + Cl,-1.303,-1.265,21.4
C=CCC=C=CCc1ccncc1 + C=CC=C ⇌ C(=CCc1ccncc1)=CCC1CC=CCC1,-1.694,-1.027,17.4
C=CCC=C=CCc1ccncc1 + ClCl ⇌ C=CCC=C=CC(Cl)c1ccncc1 + Cl,-1.228,-1.197,20.2
C=CCC=C=CCc1ccncc1 + O ⇌ C=CCC=CC(O)Cc1ccncc1,-0.942,-0.444,7.5
C=CCC=C=CCc1ccncc1 + Cl ⇌ C=CCC=C(Cl)CCc1ccncc1,-1.263,-0.756,12.8
C=CCC=C=Cc1ccc(C)cc1 + Br ⇌ C=CCC=CC(Br)c1ccc(C)cc1,-1.057,-0.591,10.0
C=CCC=C=Cc1ccc(C)cc1 + Cl ⇌ Cc1ccc(C=C=CCC(C)Cl)cc1,-0.790,-0.308,5.2
C=CCC=C=Cc1ccc(C)cc1 + ClCl ⇌ C=CCC=C=Cc1ccc(C)cc1Cl + Cl,-1.266,-1.245,21.1
C=CCC=C=Cc1ccc(C)cc1 + Br ⇌ C=CCCC(Br)=Cc1ccc(C)cc1,-1.117,-0.635,10.7
C=CCC=C=Cc1ccc(C)cc1 + ClCl ⇌ C=CCC=C=Cc1ccc(C)c(Cl)c1 + Cl,-1.312,-1.264,21.4
C=CCC=C=Cc1ccc(C)cc1 + C ⇌ C=C=CCC=C + Cc1ccc(C)cc1,0.321,0.194,-3.3
C=CCC=C=Cc1ccc(C)cc1 + O ⇌ C=CCCC(O)=Cc1ccc(C)cc1,-1.126,-0.618,10.4
C=CCC=C=Cc1ccc(C)cc1 + Cl ⇌ C=CCC(Cl)C=Cc1ccc(C)cc1,-1.115,-0.651,11.0
CC#CC=C=CCN(C)C + [H][H] ⇌ CC=CC=C=CCN(C)C,-1.798,-1.378,23.3
CC#CC=C=CCN(C)C + C=CC=C ⇌ CC#CC1CC=CCC1=CCN(C)C,-2.150,-1.499,25.3
CC#CC=C=CCN(C)C + BrBr ⇌ CC#CC=C(Br)C(Br)CN(C)C,-1.742,-1.226,20.7
CC#CC=C=CCN(C)C + C ⇌ C=C=CCN(C)C + CC#CC,0.186,0.133,-2.2
CC#CC=C=CCN(C)C + Br ⇌ CC#CCC(Br)=CCN(C)C,-1.110,-0.626,10.6
CC#CC=C=CCN(C)C + Cl ⇌ CC#CCC(Cl)=CCN(C)C,-1.059,-0.577,9.8
CC#CC=C=CCN(C)C + O ⇌ CC#CC=CC(O)CN(C)C,-1.058,-0.550,9.3
CC#CC=C=CCN(C)C + O ⇌ CC#CC=C(O)CCN(C)C,-1.370,-0.837,14.1
CC#CC=C=CCS(C)=O + BrBr ⇌ CC#CC(Br)C(Br)=CCS(C)=O,-1.544,-1.024,17.3
CC#CC=C=CCS(C)=O + [H][H] ⇌ CC#CCC=CCS(C)=O,-1.677,-1.294,21.9
CC#CC=C=CCS(C)=O + C=CC=C ⇌ CC#CC=C1CC=CCC1CS(C)=O,-2.366,-1.710,28.9
CC#CC=C=CCS(C)=O + ClCl ⇌ CS(=O)CC=C=CC#CCCl + Cl,-1.061,-1.009,17.1
CC#CC=C=CCS(C)=O + BrBr ⇌ CC#CC=C(Br)C(Br)CS(C)=O,-1.736,-1.216,20.6
CC#CC=C=CCS(C)=O + O ⇌ CC#CC=C(O)CCS(C)=O,-1.379,-0.869,14.7
CC#CC=C=CCS(C)=O + Br ⇌ CC#CC(Br)C=CCS(C)=O,-1.085,-0.603,10.2
CC#CC=C=CCS(C)=O + Br ⇌ CC#CC=CC(Br)CS(C)=O,-1.227,-0.755,12.8
CC#CC=C=CC[SiH3] + O ⇌ CC#CC(O)C=CC[SiH3],-0.779,-0.285,4.8
CC#CC=C=CC[SiH3] + C ⇌ C=C=CC[SiH3] + CC#CC,0.184,0.139,-2.4
CC#CC=C=CC[SiH3] + C=CC=C ⇌ CC#CC=C1CC=CCC1C[SiH3],-2.347,-1.672,28.3
CC#CC=C=CC[SiH3] + Br ⇌ CC#CCC(Br)=CC[SiH3],-1.222,-0.733,12.4
CC#CC=C=CC[SiH3] + BrBr ⇌ CC#CC(Br)C(Br)=CC[SiH3],-1.566,-1.047,17.7
CC#CC=C=CC[SiH3] + ClCl ⇌ CC#CC=C=CC([SiH3])Cl + Cl,-1.156,-1.125,19.0
CC#CC=C=CC[SiH3] + O ⇌ CC#CCC(O)=CC[SiH3],-1.102,-0.592,10.0
CC#CC=C=CC[SiH3] + [H][H] ⇌ CC#CC=CCC[SiH3],-1.777,-1.359,23.0
CC#CCC=C=CBr + [H][H] ⇌ CC#CCCC=CBr,-1.848,-1.445,24.4
CC#CCC=C=CBr + Br ⇌ CC#CCC(Br)C=CBr,-1.308,-0.812,13.7
CC#CCC=C=CBr + ClCl ⇌ ClCC#CCC=C=CBr + Cl,-1.039,-0.996,16.8
CC#CCC=C=CBr + Cl ⇌ CC#CCC=C=CCl + Br,0.098,0.093,-1.6
CC#CCC=C=CBr + Cl ⇌ CC#CCCC(Cl)=CBr,-1.216,-0.714,12.1
CC#CCC=C=CBr + [H][H] ⇌ CC#CCC=CCBr,-1.907,-1.518,25.7
CC#CCC=C=CBr + C ⇌ CC#CC + CC=C=CBr,0.032,-0.024,0.4
CC#CCC=C=CBr + Br ⇌ CC#CCCC(Br)=CBr,-1.280,-0.772,13.1
CC(=O)CC=C=CCC(C)(C)C + C ⇌ CC=O + CCC=C=CCC(C)(C)C,0.403,0.307,-5.2
CC(=O)CC=C=CCC(C)(C)C + [H][H] ⇌ CC(=O)CCC=CCC(C)(C)C,-1.758,-1.359,23.0
CC(=O)CC=C=CCC(C)(C)C + BrBr ⇌ CC(=O)CC=C(Br)C(Br)CC(C)(C)C,-1.692,-1.164,19.7
CC(=O)CC=C=CCC(C)(C)C + [H][H] ⇌ CC(=O)CC=CCCC(C)(C)C,-1.659,-1.287,21.8
CC(=O)CC=C=CCC(C)(C)C + [H][H] ⇌ CC(O)CC=C=CCC(C)(C)C,-0.603,-0.197,3.3
CC(=O)CC=C=CCC(C)(C)C + Cl ⇌ CC(=O)CC(Cl)C=CCC(C)(C)C,-1.133,-0.652,11.0
CC(=O)CC=C=CCC(C)(C)C + Cl ⇌ CC(=O)CC=CC(Cl)CC(C)(C)C,-1.035,-0.548,9.3
CC(=O)CC=C=CCC(C)(C)C + O ⇌ CC(=O)CC=C(O)CCC(C)(C)C,-1.231,-0.696,11.8
CC(=O)CC=C=CCOc1ccccc1 + Cl ⇌ CC(=O)CC(Cl)C=CCOc1ccccc1,-1.140,-0.640,10.8
CC(=O)CC=C=CCOc1ccccc1 + O[N+](=O)[O-] ⇌ CC(=O)CC=C=CCOc1ccccc1[N+](=O)[O-] + O,-1.146,-1.076,18.2
CC(=O)CC=C=CCOc1ccccc1 + CN ⇌ CN=C(C)CC=C=CCOc1ccccc1 + O,0.008,0.052,-0.9
CC(=O)CC=C=CCOc1ccccc1 + ClCl ⇌ O=C(CCl)CC=C=CCOc1ccccc1 + Cl,-1.158,-1.094,18.5
CC(=O)CC=C=CCOc1ccccc1 + Cl ⇌ CC(=O)CC=CC(Cl)COc1ccccc1,-1.081,-0.589,10.0
CC(=O)CC=C=CCOc1ccccc1 + BrBr ⇌ CC(=O)CC(Br)C(Br)=CCOc1ccccc1,-1.687,-1.176,19.9
CC(=O)CC=C=CCOc1ccccc1 + [H][H] ⇌ CC(=O)CCC=CCOc1ccccc1,-1.789,-1.379,23.3
CC(=O)CC=C=CCOc1ccccc1 + ClCl ⇌ CC(=O)CC=C=CCOc1ccccc1Cl + Cl,-1.144,-1.134,19.2
CC(=O)CC=C=CO + CO ⇌ COC(C)(O)CC=C=CO,-0.391,0.183,-3.1
CC(=O)CC=C=CO + C ⇌ CC=O + CCC=C=CO,0.396,0.291,-4.9
CC(=O)CC=C=CO + C=CC=C ⇌ CC(=O)CC1CC=CCC1=CO,-2.365,-1.718,29.0
CC(=O)CC=C=CO + Br ⇌ CC(=O)CC=CC(O)Br,-1.361,-0.828,14.0
CC(=O)CC=C=CO + O ⇌ CC(=O)CCC(O)=CO,-1.254,-0.771,13.0
CC(=O)CC=C=CO + Cl ⇌ CC(=O)CC=CC(O)Cl,-1.240,-0.780,13.2
CC(=O)CC=C=CO + C ⇌ C=C=CO + CCC(C)=O,0.171,0.061,-1.0
CC(=O)CC=C=CO + BrBr ⇌ CC(=O)CC(Br)C(Br)=CO,-1.947,-1.431,24.2
CC(=O)CCC=C=CC(F)F + NO ⇌ CC(CCC=C=CC(F)F)=NO + O,-0.345,-0.288,4.9
CC(=O)CCC=C=CC(F)F + C=CC=C ⇌ CC(=O)CCC1CC=CCC1=CC(F)F,-2.159,-1.493,25.2
CC(=O)CCC=C=CC(F)F + Br ⇌ CC(=O)CCC(Br)C=CC(F)F,-1.137,-0.656,11.1
CC(=O)CCC=C=CC(F)F + C#N ⇌ CC(O)(C#N)CCC=C=CC(F)F,-0.345,0.169,-2.9
CC(=O)CCC=C=CC(F)F + CN ⇌ CN=C(C)CCC=C=CC(F)F + O,-0.013,0.049,-0.8
CC(=O)CCC=C=CC(F)F + C ⇌ C=C=CC(F)F + CCCC(C)=O,0.295,0.172,-2.9
CC(=O)CCC=C=CC(F)F + BrBr ⇌ CC(=O)CCC=C(Br)C(Br)C(F)F,-1.478,-0.942,15.9
CC(=O)CCC=C=CC(F)F + O ⇌ CC(O)(O)CCC=C=CC(F)F,-0.127,0.394,-6.7